**Vibrations (computed, isolated molecules, harmonic)**

CS(=O)(=O)[C@@H]1C[C@@H](CO)CS[C@H]2NCOC[C@H]21, C10H19NO4S2:

Frequencies (harmonic, cm-1): 39, 41, 87, 122, 130, 146, 157, 167, 187, 208, 229, 248, 270, 286, 302, 308, 334, 348, 388, 420, 434, 470, 486, 502, 523, 530, 575, 598, 640, 714, 735, 761, 783, 793, 834, 878, 912, 927, 953, 972, 979, 993, 1010, 1028, 1042, 1070, 1095, 1099, 1110, 1122, 1155, 1160, 1176, 1177, 1202, 1205, 1228, 1248, 1254, 1270, 1278, 1299, 1321, 1338, 1349, 1355, 1356, 1364, 1368, 1378, 1386, 1402, 1406, 1421, 1452, 1457, 1458, 1468, 1494, 1500, 1507, 1516, 1540, 2977, 3010, 3015, 3017, 3018, 3042, 3059, 3062, 3070, 3070, 3080, 3094, 3123, 3138, 3161, 3172, 3195, 3513, 3855
Zero-point energy: 8.254 eV
Entropy at 298.15 K (vibrations below 60 cm^-1 counted as 60): 542.7 J/(mol K)
Rotational constants (GHz): 0.486, 0.374, 0.249

CCOC[P@@](C)c1ncc(C)cc1C#N, C11H15N2OP:

Frequencies (harmonic, cm-1): 18, 32, 38, 76, 84, 100, 123, 138, 151, 172, 190, 221, 250, 252, 294, 312, 346, 363, 380, 403, 448, 494, 503, 574, 593, 634, 708, 714, 750, 766, 823, 849, 898, 910, 916, 954, 965, 967, 1021, 1052, 1069, 1105, 1142, 1156, 1189, 1196, 1221, 1246, 1256, 1308, 1310, 1318, 1337, 1403, 1417, 1423, 1436, 1458, 1464, 1474, 1492, 1495, 1497, 1500, 1508, 1532, 1584, 1640, 2275, 2975, 2991, 3031, 3044, 3045, 3049, 3060, 3113, 3130, 3132, 3133, 3134, 3159, 3161, 3184
Zero-point energy: 6.588 eV
Entropy at 298.15 K (vibrations below 60 cm^-1 counted as 60): 549.8 J/(mol K)
Rotational constants (GHz): 0.698, 0.403, 0.339

CC[C@@H]1CCC[C@@H]2S[C@@H](N)CC[C@@H]2C1, C12H23NS:

Frequencies (harmonic, cm-1): 57, 80, 96, 119, 157, 169, 214, 234, 254, 280, 285, 306, 335, 344, 385, 389, 425, 442, 457, 532, 559, 571, 640, 690, 725, 776, 795, 815, 830, 870, 874, 900, 912, 940, 950, 977, 987, 1010, 1021, 1050, 1056, 1083, 1091, 1102, 1107, 1127, 1149, 1167, 1185, 1193, 1218, 1233, 1247, 1258, 1278, 1289, 1303, 1309, 1334, 1342, 1350, 1360, 1370, 1375, 1378, 1381, 1389, 1398, 1400, 1407, 1416, 1420, 1481, 1485, 1491, 1492, 1494, 1504, 1506, 1511, 1517, 1640, 2992, 2996, 2996, 3014, 3015, 3020, 3024, 3024, 3032, 3034, 3038, 3056, 3056, 3060, 3066, 3068, 3075, 3076, 3088, 3105, 3118, 3486, 3584
Zero-point energy: 9.256 eV
Entropy at 298.15 K (vibrations below 60 cm^-1 counted as 60): 488.9 J/(mol K)
Rotational constants (GHz): 0.982, 0.427, 0.358

CC[C@@H]1CCC[C@@H]2S[C@H](N)CC[C@H]2C1, C12H23NS:

Frequencies (harmonic, cm-1): 57, 66, 97, 113, 140, 202, 234, 258, 274, 280, 290, 306, 317, 327, 359, 366, 376, 437, 438, 484, 502, 558, 611, 690, 745, 758, 794, 818, 854, 861, 876, 906, 920, 947, 964, 981, 1006, 1018, 1041, 1051, 1061, 1084, 1100, 1103, 1127, 1140, 1149, 1162, 1182, 1210, 1218, 1220, 1249, 1265, 1269, 1292, 1306, 1312, 1318, 1333, 1347, 1369, 1370, 1378, 1388, 1390, 1394, 1394, 1398, 1418, 1421, 1424, 1481, 1485, 1490, 1490, 1495, 1503, 1504, 1513, 1514, 1662, 2998, 2999, 3003, 3015, 3018, 3022, 3022, 3023, 3025, 3038, 3043, 3047, 3050, 3058, 3062, 3065, 3071, 3072, 3077, 3112, 3113, 3492, 3579
Zero-point energy: 9.253 eV
Entropy at 298.15 K (vibrations below 60 cm^-1 counted as 60): 492.6 J/(mol K)
Rotational constants (GHz): 1.053, 0.388, 0.317

N#CC[C@@H]1CCC=C[C@@H]1c1ccc([N+](=O)[O-])cc1, C14H14N2O2:

Frequencies (harmonic, cm-1): 32, 47, 53, 83, 88, 109, 154, 161, 203, 239, 282, 316, 332, 352, 376, 398, 425, 440, 472, 519, 537, 566, 569, 635, 651, 716, 727, 746, 771, 795, 854, 861, 876, 879, 888, 924, 937, 977, 992, 995, 1006, 1012, 1035, 1065, 1078, 1101, 1122, 1124, 1134, 1170, 1200, 1204, 1227, 1232, 1269, 1292, 1307, 1334, 1343, 1353, 1360, 1378, 1383, 1388, 1409, 1426, 1450, 1474, 1485, 1504, 1533, 1584, 1646, 1653, 1703, 2294, 3021, 3025, 3038, 3041, 3057, 3067, 3084, 3104, 3156, 3176, 3192, 3198, 3234, 3234
Zero-point energy: 6.998 eV
Entropy at 298.15 K (vibrations below 60 cm^-1 counted as 60): 525.0 J/(mol K)
Rotational constants (GHz): 0.691, 0.263, 0.214

OCC[C@H]1C=C[C@@H](CCO)C=C1, C10H16O2:

Frequencies (harmonic, cm-1): 34, 46, 62, 116, 163, 173, 219, 255, 267, 298, 321, 384, 437, 466, 468, 523, 553, 580, 635, 730, 755, 780, 824, 887, 915, 923, 933, 973, 987, 1005, 1008, 1039, 1059, 1083, 1099, 1112, 1118, 1142, 1189, 1192, 1200, 1220, 1239, 1252, 1295, 1303, 1332, 1368, 1378, 1382, 1396, 1406, 1425, 1440, 1448, 1455, 1476, 1481, 1516, 1534, 1680, 1727, 2994, 3009, 3013, 3027, 3028, 3034, 3052, 3078, 3082, 3099, 3142, 3144, 3163, 3170, 3796, 3861
Zero-point energy: 6.720 eV
Entropy at 298.15 K (vibrations below 60 cm^-1 counted as 60): 459.4 J/(mol K)
Rotational constants (GHz): 1.575, 0.564, 0.522